Conformers, calculated (isolated molecules, atoms numbered as in the SMILES, hydrogens last, machine-learned potential, ±0.1 kcal/mol):

CC(=O)Nc1cccc(C(=O)OCC(C)(C)C)c1

conformer: shape, ΔE (kcal/mol)
1: C1-C2-N4-C5 -177°; C2-N4-C5-C6 0°; C8-C9-C10-O11 -179°; C9-C10-O12-C13 -179°; C10-O12-C13-C14 -179°, 0.00
2: C1-C2-N4-C5 177°; C2-N4-C5-C6 2°; C8-C9-C10-O11 -178°; C9-C10-O12-C13 -177°; C10-O12-C13-C14 105°, 0.34
3: C1-C2-N4-C5 179°; C2-N4-C5-C6 3°; C8-C9-C10-O11 -178°; C9-C10-O12-C13 179°; C10-O12-C13-C14 -104°, 0.42
4: C1-C2-N4-C5 178°; C2-N4-C5-C6 2°; C8-C9-C10-O11 1°; C9-C10-O12-C13 -180°; C10-O12-C13-C14 179°, 0.51
5: C1-C2-N4-C5 -178°; C2-N4-C5-C6 -2°; C8-C9-C10-O11 1°; C9-C10-O12-C13 -178°; C10-O12-C13-C14 106°, 0.81

COC(=O)C[C@@H](C)Br

1: C1-O2-C3-O4 1°; O2-C3-C5-C6 -166°; C3-C5-C6-C7 70°, 0.00
2: C1-O2-C3-O4 0°; O2-C3-C5-C6 143°; C3-C5-C6-C7 172°, 0.14
3: C1-O2-C3-O4 -3°; O2-C3-C5-C6 -48°; C3-C5-C6-C7 179°, 0.65
4: C1-O2-C3-O4 0°; O2-C3-C5-C6 54°; C3-C5-C6-C7 61°, 0.81
5: C1-O2-C3-O4 -2°; O2-C3-C5-C6 -120°; C3-C5-C6-C7 -64°, 1.43

17
COC(=O)C[C@@H](C)Br conformer 1, 0.00 kcal/mol
C -0.01 -2.36 1.93
O -0.05 -0.95 1.71
C 0.34 -0.56 0.49
O 0.68 -1.33 -0.37
C 0.31 0.94 0.37
C 0.41 1.39 -1.08
C -0.83 1.07 -1.89
Br 0.71 3.32 -1.10
H -0.33 -2.51 2.95
H -0.67 -2.87 1.24
H 1.01 -2.73 1.79
H 1.16 1.33 0.94
H -0.59 1.33 0.84
H 1.29 0.97 -1.55
H -0.98 -0.01 -1.91
H -1.71 1.54 -1.45
H -0.73 1.43 -2.91

17
COC(=O)C[C@@H](C)Br conformer 2, 0.14 kcal/mol
C -1.07 -2.73 1.39
O -0.99 -1.31 1.21
C -0.40 -0.93 0.06
O 0.03 -1.70 -0.76
C -0.38 0.57 -0.08
C 0.91 1.06 -0.72
C 0.87 2.53 -1.06
Br 2.39 0.71 0.52
H -1.55 -2.87 2.35
H -0.08 -3.16 1.38
H -1.66 -3.18 0.59
H -0.54 1.05 0.88
H -1.21 0.84 -0.74
H 1.14 0.45 -1.59
H 0.67 3.12 -0.17
H 0.07 2.71 -1.78
H 1.81 2.85 -1.49

17
COC(=O)C[C@@H](C)Br conformer 3, 0.65 kcal/mol
C 2.36 1.82 -0.13
O 1.10 1.19 0.12
C 0.51 0.66 -0.96
O 0.97 0.75 -2.07
C -0.79 -0.02 -0.62
C -0.70 -0.95 0.58
C -2.03 -1.59 0.90
Br 0.62 -2.34 0.20
H 2.70 2.18 0.83
H 2.23 2.64 -0.83
H 3.06 1.10 -0.54
H -1.51 0.77 -0.38
H -1.13 -0.55 -1.50
H -0.29 -0.42 1.44
H -1.94 -2.27 1.75
H -2.40 -2.16 0.05
H -2.76 -0.82 1.15

17
COC(=O)C[C@@H](C)Br conformer 4, 0.81 kcal/mol
C 1.48 -0.16 -2.27
O 0.85 0.44 -1.12
C 1.09 -0.20 0.04
O 1.78 -1.19 0.12
C 0.41 0.49 1.19
C -1.08 0.68 0.93
C -1.81 -0.63 0.74
Br -1.85 1.64 2.45
H 1.14 -1.18 -2.39
H 1.18 0.45 -3.11
H 2.56 -0.15 -2.15
H 0.88 1.47 1.33
H 0.57 -0.11 2.08
H -1.24 1.34 0.09
H -1.41 -1.15 -0.13
H -1.68 -1.28 1.61
H -2.88 -0.47 0.59

NCCCCBr

1: H7-N1-C2-C3 64°; N1-C2-C3-C4 55°; C2-C3-C4-C5 52°; C3-C4-C5-Br6 59°, 0.00
2: H7-N1-C2-C3 70°; N1-C2-C3-C4 65°; C2-C3-C4-C5 -176°; C3-C4-C5-Br6 -65°, 0.39
3: H7-N1-C2-C3 -178°; N1-C2-C3-C4 62°; C2-C3-C4-C5 178°; C3-C4-C5-Br6 65°, 0.65
4: H7-N1-C2-C3 61°; N1-C2-C3-C4 68°; C2-C3-C4-C5 -71°; C3-C4-C5-Br6 -62°, 0.70
5: H7-N1-C2-C3 -65°; N1-C2-C3-C4 -179°; C2-C3-C4-C5 -179°; C3-C4-C5-Br6 180°, 0.90

16
NCCCCBr conformer 1, 0.00 kcal/mol
N 0.36 -0.84 -1.72
C -0.36 0.34 -1.25
C -1.06 0.06 0.07
C -0.12 -0.47 1.16
C 1.11 0.37 1.40
Br 0.66 2.20 1.92
H -0.29 -1.58 -1.92
H 0.84 -0.63 -2.59
H -1.11 0.71 -1.97
H 0.36 1.15 -1.12
H -1.85 -0.68 -0.09
H -1.54 0.97 0.41
H 0.24 -1.46 0.88
H -0.68 -0.57 2.09
H 1.71 -0.02 2.21
H 1.72 0.46 0.51

16
NCCCCBr conformer 2, 0.39 kcal/mol
N -1.78 0.88 1.08
C -0.37 0.68 1.44
C 0.27 -0.35 0.53
C 0.33 0.12 -0.92
C 0.89 -0.90 -1.88
Br 2.77 -1.31 -1.51
H -2.31 0.06 1.33
H -2.17 1.65 1.61
H -0.24 0.38 2.48
H 0.14 1.64 1.32
H -0.30 -1.28 0.58
H 1.28 -0.57 0.89
H 0.93 1.04 -0.98
H -0.68 0.37 -1.25
H 0.37 -1.86 -1.80
H 0.87 -0.56 -2.90

16
NCCCCBr conformer 3, 0.65 kcal/mol
N -1.09 -1.38 1.37
C -1.56 -0.44 0.35
C -0.45 0.54 -0.02
C 0.77 -0.15 -0.61
C 1.86 0.81 -1.04
Br 2.64 1.76 0.48
H -1.81 -2.05 1.60
H -0.88 -0.88 2.23
H -2.44 0.13 0.66
H -1.84 -1.02 -0.53
H -0.16 1.10 0.87
H -0.85 1.27 -0.73
H 1.17 -0.88 0.09
H 0.47 -0.70 -1.51
H 2.69 0.30 -1.51
H 1.49 1.59 -1.70

16
NCCCCBr conformer 4, 0.70 kcal/mol
N 1.15 1.42 -0.02
C 1.45 0.03 -0.39
C 0.46 -0.94 0.23
C -0.97 -0.86 -0.31
C -1.76 0.37 0.07
Br -2.01 0.49 2.01
H 1.20 1.52 0.99
H 1.84 2.04 -0.42
H 2.46 -0.28 -0.10
H 1.40 -0.04 -1.48
H 0.44 -0.81 1.31
H 0.83 -1.95 0.05
H -1.52 -1.74 0.00
H -0.94 -0.88 -1.41
H -1.25 1.29 -0.20
H -2.76 0.35 -0.34

N#C[C@@H]1C[C@@]2(SCNO)C[C@@H](C(F)(F)F)O[C@@H](O)[C@]2([N+](=O)[O-])C1

1: C4-C5-S6-C7 60°; C5-S6-C7-N8 -85°; S6-C7-N8-O9 -74°; C7-N8-O9-H30 120°; C10-C11-C12-F13 -57°; C4 on C5 equatorial; S6 on C5 axial; C12 on C11 equatorial; O18 on C17 equatorial; N20 on C19 axial; C23 on C19 equatorial; hydrogen bond O9-H···N1 2.03 Å; hydrogen bond O18-H···O22 1.92 Å, 0.00
2: C4-C5-S6-C7 63°; C5-S6-C7-N8 -84°; S6-C7-N8-O9 -75°; C7-N8-O9-H30 118°; C10-C11-C12-F13 -58°; C4 on C5 equatorial; S6 on C5 axial; C12 on C11 equatorial; O18 on C17 equatorial; N20 on C19 axial; C23 on C19 equatorial; hydrogen bond O9-H···N1 2.00 Å, 2.34
3: C4-C5-S6-C7 -20°; C5-S6-C7-N8 -83°; S6-C7-N8-O9 -174°; C7-N8-O9-H30 -104°; C10-C11-C12-F13 62°; C4 on C5 equatorial; S6 on C5 axial; C12 on C11 equatorial; O18 on C17 equatorial; N20 on C19 axial; C23 on C19 equatorial; hydrogen bond O9-H···N1 2.12 Å; hydrogen bond O18-H···O21 1.91 Å, 2.92
4: C4-C5-S6-C7 -29°; C5-S6-C7-N8 72°; S6-C7-N8-O9 173°; C7-N8-O9-H30 102°; C10-C11-C12-F13 -178°; C4 on C5 equatorial; S6 on C5 axial; C12 on C11 equatorial; O18 on C17 equatorial; N20 on C19 axial; C23 on C19 equatorial; hydrogen bond O9-H···N1 2.19 Å; hydrogen bond O18-H···O22 1.91 Å, 4.01
5: C4-C5-S6-C7 90°; C5-S6-C7-N8 -63°; S6-C7-N8-O9 -170°; C7-N8-O9-H30 -126°; C10-C11-C12-F13 61°; C4 on C5 equatorial; S6 on C5 axial; C12 on C11 equatorial; O18 on C17 equatorial; N20 on C19 axial; C23 on C19 equatorial; hydrogen bond O18-H···O21 1.91 Å, 4.21

N#C[C@@H]1C[C@@]2(SCNO)C[C@@H](C(F)(F)F)O[C@H](O)[C@@]2([N+](=O)[O-])C1

1: C4-C5-S6-C7 26°; C5-S6-C7-N8 87°; S6-C7-N8-O9 -68°; C7-N8-O9-H30 -129°; C10-C11-C12-F13 59°; C4 on C5 equatorial; S6 on C5 axial; C12 on C11 equatorial; O18 on C17 axial; N20 on C19 equatorial; C23 on C19 axial, 0.00
2: C4-C5-S6-C7 170°; C5-S6-C7-N8 -87°; S6-C7-N8-O9 -163°; C7-N8-O9-H30 -125°; C10-C11-C12-F13 -175°; hydrogen bond O18-H···O22 2.05 Å, 2.03
3: C4-C5-S6-C7 44°; C5-S6-C7-N8 -96°; S6-C7-N8-O9 -61°; C7-N8-O9-H30 -126°; C10-C11-C12-F13 -60°; C4 on C5 equatorial; S6 on C5 axial; C12 on C11 equatorial; O18 on C17 axial; N20 on C19 equatorial; C23 on C19 axial, 2.98
4: C4-C5-S6-C7 -56°; C5-S6-C7-N8 -119°; S6-C7-N8-O9 79°; C7-N8-O9-H30 -131°; C10-C11-C12-F13 -180°; C4 on C5 equatorial; S6 on C5 axial; C12 on C11 equatorial; O18 on C17 axial; N20 on C19 equatorial; C23 on C19 axial, 3.51
5: C4-C5-S6-C7 -68°; C5-S6-C7-N8 94°; S6-C7-N8-O9 -65°; C7-N8-O9-H30 -114°; C10-C11-C12-F13 180°; C4 on C5 equatorial; S6 on C5 axial; C12 on C11 equatorial; O18 on C17 axial; N20 on C19 equatorial; C23 on C19 axial, 3.95

CC(C)(/C=N/O)c1c[nH]c(Nc2cccc3cnnnc23)n1

1: C1-C2-C4-N5 -6°; C4-N5-O6-H30 -180°; C1-C2-C7-C8 -1°; N9-C10-N11-C12 -177°; C10-N11-C12-C13 -1°, 0.00
2: C1-C2-C4-N5 126°; C4-N5-O6-H30 179°; C1-C2-C7-C8 131°; N9-C10-N11-C12 179°; C10-N11-C12-C13 -1°, 0.13
3: C1-C2-C4-N5 -6°; C4-N5-O6-H30 -179°; C1-C2-C7-C8 116°; N9-C10-N11-C12 177°; C10-N11-C12-C13 1°, 0.41